## Calculated conformers of CC#CCOCC (isolated molecules, atoms numbered as in the SMILES, hydrogens last, ±0.1 kcal/mol)

conformer: shape | ΔE (kcal/mol)
1: C3-C4-O5-C6 -66°; C4-O5-C6-C7 -179° | 0.00
2: C3-C4-O5-C6 -180°; C4-O5-C6-C7 179° | 1.02
3: C3-C4-O5-C6 -58°; C4-O5-C6-C7 -66° | 1.12
4: C3-C4-O5-C6 86°; C4-O5-C6-C7 -73° | 2.26
5: C3-C4-O5-C6 -176°; C4-O5-C6-C7 -75° | 2.38

17
CC#CCOCC conformer 1, 0.00 kcal/mol
C 0.341 0.674 3.356
C 0.755 0.335 1.999
C 1.098 0.063 0.875
C 1.507 -0.266 -0.497
O 0.584 0.159 -1.475
C -0.654 -0.525 -1.390
C -1.544 -0.012 -2.493
H 0.712 -0.061 4.067
H -0.745 0.698 3.430
H 0.723 1.651 3.645
H 1.669 -1.347 -0.576
H 2.444 0.234 -0.729
H -1.106 -0.352 -0.409
H -0.481 -1.603 -1.495
H -1.701 1.059 -2.383
H -1.090 -0.196 -3.465
H -2.512 -0.511 -2.461

17
CC#CCOCC conformer 2, 1.02 kcal/mol
C -3.859 -0.930 0.003
C -2.446 -0.741 -0.308
C -1.276 -0.580 -0.550
C 0.138 -0.396 -0.857
O 0.773 0.280 0.208
C 2.146 0.482 -0.061
C 2.751 1.221 1.106
H -4.162 -1.957 -0.189
H -4.047 -0.710 1.052
H -4.480 -0.270 -0.599
H 0.245 0.180 -1.784
H 0.611 -1.371 -1.020
H 2.641 -0.486 -0.210
H 2.261 1.058 -0.987
H 3.812 1.393 0.935
H 2.634 0.645 2.021
H 2.259 2.182 1.239

17
CC#CCOCC conformer 3, 1.12 kcal/mol
C 1.116 1.332 -2.796
C 0.248 0.597 -1.880
C -0.478 -0.006 -1.129
C -1.348 -0.739 -0.201
O -1.559 -0.071 1.026
C -0.370 0.222 1.744
C 0.364 -1.014 2.228
H 1.661 0.647 -3.442
H 1.843 1.924 -2.242
H 0.536 2.005 -3.423
H -0.935 -1.738 -0.037
H -2.335 -0.859 -0.641
H -0.702 0.820 2.590
H 0.289 0.840 1.128
H -0.304 -1.656 2.799
H 0.782 -1.587 1.403
H 1.192 -0.716 2.872

17
CC#CCOCC conformer 4, 2.26 kcal/mol
C 1.567 1.185 -2.496
C 0.470 0.992 -1.553
C -0.430 0.817 -0.769
C -1.545 0.609 0.164
O -1.713 -0.731 0.577
C -0.926 -1.103 1.697
C 0.552 -1.266 1.397
H 2.472 0.697 -2.138
H 1.317 0.769 -3.470
H 1.782 2.244 -2.624
H -2.474 0.890 -0.331
H -1.422 1.260 1.036
H -1.347 -2.050 2.028
H -1.073 -0.372 2.500
H 0.695 -1.950 0.563
H 1.055 -1.674 2.274
H 1.020 -0.317 1.145